Computed deprotonation enthalpies of Oc1cnc(Br)nc1 (isolated molecules, 298.15 K, machine-learned potential, ±1.9 kJ/mol)

ion formed: atom, deprotonation enthalpy (kJ/mol)
[O-]c1cnc(Br)nc1: O, 1377